## Electron affinities of radicals, computed (gas phase, 298.15 K, machine-learned potential, ±0.03 eV)

radical: anion; electron affinity (eV)
CNC12CCC[C](C(=O)Nc3ncc[nH]3)C1COCC2: CNC12CCC[C-](C(=O)Nc3ncc[nH]3)C1COCC2; 2.224
CNC12CCCC(C(=O)[N]c3ncc[nH]3)C1COCC2: CNC12CCCC(C(=O)[N-]c3ncc[nH]3)C1COCC2; 3.034
CNC12CCCC(C(=O)NC3=NC=C[N]3)C1COCC2: CNC12CCCC(C(=O)Nc3ncc[n-]3)C1COCC2; 2.511
[NH]C(=O)c1ccc2c(C=O)c[nH]c2c1: [NH-]C(=O)c1ccc2c(C=O)c[nH]c2c1; 3.162
NC(=O)c1ccc2c(c1)[N]C=C2C=O: NC(=O)c1ccc2c(C=O)c[n-]c2c1; 3.518